Heats of reaction (calculated, isolated molecules, 298.15 K, from a machine-learned potential, ±0.7 kcal/mol):

reaction	type	heat of reaction (kcal/mol)	Gibbs energy of reaction (kcal/mol)
CN(C)C1COC(=O)C1N(C)C + chlorine, ClCl = CN(C)C1C(=O)OCC1N(C)CCl + hydrogen chloride, Cl	chlorination of a saturated carbon	-34.5	-33.7
CN(C)C1COC(=O)C1c1ccc(N)cc1 + chlorine, ClCl = CN(C)C1COC(=O)C1(Cl)c1ccc(N)cc1 + hydrogen chloride, Cl	chlorination of a saturated carbon	-25.1	-24.1
COC(=O)C1C(=O)OCC1[SiH3] + methane, C = CC1C(=O)OCC1[SiH3] + methyl formate, COC=O	exchange of groups with methane	6.2	4.2
COC(=O)C1COC(=O)C1CN + methane, C = CC1COC(=O)C1CN + methyl formate, COC=O	exchange of groups with methane	8.3	6.3